Calculated forces (±0.009 eV/Å), one bond to hydrogen stretched or pressed. Atoms in the order of the SMILES, hydrogens last

molecule                bond    relaxed length (Å)  length (Å)  force on H, away from its neighbour (eV/Å)  energy above the relaxed shape (eV)
c1ccc(CCSSCc2ccco2)cc1  C6–H22  1.089               1.307       -3.995                                      0.533
C=CC/C(N)=N/O           N5–H13  1.006               1.106       -3.387                                      0.189